# Geometry and vibrations of O=S(=O)(N[C@@H]1COCN[C@@]1(O)/C=N/O)[C@@H]1CCSC1, C9H17N3O5S2 (computed, isolated molecules, Å, at the energy minimum)

Vibrational wavenumbers, cm⁻¹: 24, 26, 48, 73, 85, 93, 120, 142, 161, 166, 180, 220, 230, 237, 286, 292, 317, 346, 357, 383, 413, 422, 430, 440, 465, 476, 494, 513, 536, 578, 596, 607, 642, 702, 732, 746, 758, 801, 835, 884, 904, 916, 927, 957, 974, 979, 991, 1003, 1036, 1044, 1079, 1083, 1111, 1123, 1128, 1144, 1152, 1163, 1189, 1221, 1235, 1243, 1250, 1261, 1274, 1288, 1296, 1306, 1332, 1333, 1352, 1361, 1379, 1383, 1407, 1426, 1441, 1459, 1489, 1496, 1500, 1503, 1507, 1514, 1698, 3007, 3033, 3060, 3068, 3070, 3073, 3097, 3124, 3136, 3139, 3144, 3145, 3146, 3544, 3578, 3807, 3833
Zero-point energy: 181.2 kcal/mol
Entropy at 298.15 K (vibrations below 60 cm^-1 counted as 60): 589.1 J/(mol K)
Rotational constants (GHz): 0.446, 0.251, 0.188

36
C9H17N3O5S2
S 0.476 -2.514 -3.349
H 1.490 -0.936 1.275
C -0.001 -0.789 -3.708
H 1.087 -2.364 -1.017
S 2.314 0.131 -0.495
C -1.200 1.750 3.297
N -2.737 -0.029 -0.031
H -1.277 -1.298 3.050
H 2.515 -2.585 -2.044
H -0.783 1.144 4.106
H -0.358 -0.126 -1.698
H -0.096 1.365 0.287
C -1.761 -0.645 0.498
H 1.229 0.992 3.003
N 1.165 -0.258 0.599
H -1.070 -0.752 -3.898
H 0.532 -0.443 -4.591
O -0.530 -1.013 2.515
H 2.508 -0.297 -2.737
H -1.409 -1.602 0.125
H 0.466 1.084 -2.696
C -1.021 -0.006 1.648
C 1.722 -0.560 -2.024
H 1.625 2.217 1.772
H -1.909 2.465 3.703
C 0.224 0.728 1.112
O -3.252 -0.738 -1.117
O 2.325 1.551 -0.657
H -3.998 -0.199 -1.390
N -1.896 0.875 2.385
H -2.492 1.384 1.744
O 3.491 -0.593 -0.132
O -0.161 2.497 2.699
C 0.390 0.020 -2.479
C 0.826 1.616 2.197
C 1.563 -2.072 -1.952